## Calculated conformers (gas phase, atoms numbered as in the SMILES, hydrogens last, machine-learned potential, ±0.1 kcal/mol)

### C=C=CCCF

conformer: shape, ΔE (kcal/mol)
1: C2-C3-C4-C5 -120°; C3-C4-C5-F6 -62°, 0.00
2: C2-C3-C4-C5 0°; C3-C4-C5-F6 180°, 0.22

### C=C=CCCOC

1: C2-C3-C4-C5 120°; C3-C4-C5-O6 61°; C4-C5-O6-C7 -178°, 0.00
2: C2-C3-C4-C5 0°; C3-C4-C5-O6 -180°; C4-C5-O6-C7 180°, 0.30
3: C2-C3-C4-C5 -124°; C3-C4-C5-O6 65°; C4-C5-O6-C7 -180°, 0.90
4: C2-C3-C4-C5 -124°; C3-C4-C5-O6 -58°; C4-C5-O6-C7 -75°, 1.38

### C=C=CCN(C)C

1: C2-C3-C4-N5 -127°; C3-C4-N5-C6 -170°, 0.00
2: C2-C3-C4-N5 -112°; C3-C4-N5-C6 64°, 0.93
3: C2-C3-C4-N5 -107°; C3-C4-N5-C6 64°, 0.95
4: C2-C3-C4-N5 -107°; C3-C4-N5-C6 -63°, 1.75
5: C2-C3-C4-N5 116°; C3-C4-N5-C6 -173°, 1.75

### C=C=CCOC(F)(F)F

1: C2-C3-C4-O5 -119°; C3-C4-O5-C6 -175°; C4-O5-C6-F7 61°, 0.00
2: C2-C3-C4-O5 -118°; C3-C4-O5-C6 -168°; C4-O5-C6-F7 -57°, 0.01
3: C2-C3-C4-O5 121°; C3-C4-O5-C6 -178°; C4-O5-C6-F7 -59°, 0.04
4: C2-C3-C4-O5 122°; C3-C4-O5-C6 -96°; C4-O5-C6-F7 57°, 0.50
5: C2-C3-C4-O5 5°; C3-C4-O5-C6 -104°; C4-O5-C6-F7 54°, 1.48

### C=C=CCS(C)(=O)=O

1: C2-C3-C4-S5 -115°; C3-C4-S5-C6 65°, 0.00
2: C2-C3-C4-S5 -112°; C3-C4-S5-C6 -176°, 1.61
3: C2-C3-C4-S5 -92°; C3-C4-S5-C6 -57°, 1.63

### C=C=CCSC

1: C2-C3-C4-S5 -113°; C3-C4-S5-C6 65°, 0.00
2: C2-C3-C4-S5 -114°; C3-C4-S5-C6 -171°, 1.65
3: C2-C3-C4-S5 -113°; C3-C4-S5-C6 -68°, 1.73